Calculated reaction enthalpies from bond strengths (isolated molecules, 298.15 K, bond dissociation enthalpies in kcal/mol, machine-learned potential, ±0.6 kcal/mol)

CC(=O)ON=CCc1ccccc1 + hydrogen chloride (Cl) → O=C(CCl)ON=CCc1ccccc1 + hydrogen ([H][H])
Broken: C-H in CC(=O)ON=CCc1ccccc1 98.6, Cl-H in hydrogen chloride (Cl) 103.0
Formed: C-Cl in O=C(CCl)ON=CCc1ccccc1 76.3, H-H in hydrogen ([H][H]) 104.1
ΔH = 201.6 - 180.4 = 21.2 kcal/mol

CC(=O)ON=COc1ccccc1 + hydrogen fluoride (F) → CC(=O)F + ON=COc1ccccc1
Broken: C-O in CC(=O)ON=COc1ccccc1 76.9, F-H in hydrogen fluoride (F) 136.3
Formed: C-F in CC(=O)F 121.7, O-H in ON=COc1ccccc1 87.9
ΔH = 213.2 - 209.6 = 3.6 kcal/mol